Calculated geometry and vibrations of CS[C@H]1CCC[C@H]2CC[C@@H](F)CC[C@@H]21, C12H21FS (gas phase, Å, at the energy minimum)

35
C12H21FS
C 0.066 -1.050 0.908
H 1.751 0.285 -1.749
H -0.105 2.208 1.686
S 2.070 2.413 -0.310
H 2.315 0.501 0.973
H -0.240 0.899 3.753
C -0.634 -0.494 2.145
H 1.455 2.246 2.489
C 0.563 3.171 -0.944
C -0.762 -2.159 0.239
C 1.408 1.052 0.701
H -1.556 0.015 1.842
H -0.451 0.671 -0.252
C 0.753 1.592 1.972
C -0.074 -0.561 -2.448
H -0.587 -2.647 -2.392
H -0.093 -2.909 -0.188
H 1.527 -1.370 -1.226
H -0.927 -1.316 2.801
C -1.066 -1.679 -2.216
H -2.552 -2.433 -0.930
H 1.138 -0.075 3.272
F -2.062 -1.558 -3.191
C 0.458 0.095 -0.042
C 0.273 0.475 2.889
H -2.185 -0.746 -0.632
H -0.106 3.469 -0.141
H 1.002 -1.511 1.250
H 0.384 -0.719 -3.425
C 1.007 -0.419 -1.377
H -1.319 -2.675 1.024
H -0.640 0.373 -2.510
H 0.879 4.062 -1.481
H 0.044 2.512 -1.636
C -1.735 -1.716 -0.856

Vibrational wavenumbers, cm⁻¹: 49, 61, 75, 124, 158, 187, 196, 236, 250, 285, 290, 294, 352, 362, 381, 410, 429, 446, 497, 530, 558, 580, 722, 768, 793, 813, 838, 864, 882, 913, 931, 935, 970, 977, 982, 1001, 1018, 1044, 1058, 1079, 1095, 1109, 1111, 1118, 1134, 1163, 1183, 1197, 1223, 1243, 1257, 1276, 1279, 1290, 1306, 1328, 1337, 1343, 1354, 1356, 1358, 1374, 1379, 1388, 1390, 1398, 1404, 1413, 1424, 1478, 1486, 1489, 1493, 1494, 1497, 1503, 1508, 1510, 2983, 2998, 3010, 3018, 3021, 3023, 3028, 3031, 3032, 3036, 3046, 3046, 3066, 3074, 3077, 3086, 3090, 3093, 3095, 3132, 3143
Zero-point energy: 197.5 kcal/mol
Entropy at 298.15 K (vibrations below 60 cm^-1 counted as 60): 489.3 J/(mol K)
Rotational constants (GHz): 0.819, 0.449, 0.328